Reaction energies, calculated (isolated molecules, 298.15 K, machine-learned potential, ±0.02 eV)

reaction: heat of reaction (eV) | Gibbs energy of reaction (eV)
- C=CC1CNC(=O)C1 + hydrogen chloride, Cl -> O=C1CC(CCCl)CN1: -0.632 | -0.166
- C=CC1CNC(=O)C1 + chlorine, ClCl -> C=CC1CNC(=O)C1Cl + hydrogen chloride, Cl: -1.160 | -1.129
- C=CC1CNC(=O)C1 + water, O -> O=C1CC(CCO)CN1: -0.373 | 0.113
- C=CC1CNC(=O)C1 + chlorine, ClCl -> C=CC1(Cl)CNC(=O)C1 + hydrogen chloride, Cl: -1.278 | -1.238
- COCNCF + chlorine, ClCl -> COCNC(F)Cl + hydrogen chloride, Cl: -1.302 | -1.293
- COCNCF + chlorine, ClCl -> FCNCOCCl + hydrogen chloride, Cl: -1.411 | -1.385